# Bond lengths and angles (calculated, gas phase, atoms numbered as in the SMILES, hydrogens last)

## C=Cc1c([C@@](F)(C#N)[C@@H](O)OC)csc1C

{"bond": "C1=C2", "length_angstrom": 1.337}
{"bond": "C2-C3", "length_angstrom": 1.469}
{"bond": "C3:C4", "length_angstrom": 1.439}
{"bond": "C4-C5", "length_angstrom": 1.499}
{"bond": "C5-F6", "length_angstrom": 1.387}
{"bond": "C5-C7", "length_angstrom": 1.476}
{"bond": "C7#N8", "length_angstrom": 1.156}
{"bond": "C5-C9", "length_angstrom": 1.546}
{"bond": "C9-O10", "length_angstrom": 1.391}
{"bond": "C9-O11", "length_angstrom": 1.387}
{"bond": "O11-C12", "length_angstrom": 1.421}
{"bond": "C4:C13", "length_angstrom": 1.363}
{"bond": "C13:S14", "length_angstrom": 1.704}
{"bond": "S14:C15", "length_angstrom": 1.719}
{"bond": "C15-C16", "length_angstrom": 1.496}
{"bond": "C15:C3", "length_angstrom": 1.376}
{"bond": "C1-H17", "length_angstrom": 1.080}
{"bond": "C1-H18", "length_angstrom": 1.081}
{"bond": "C2-H19", "length_angstrom": 1.083}
{"bond": "C9-H20", "length_angstrom": 1.093}
{"bond": "O10-H21", "length_angstrom": 0.964}
{"bond": "C12-H22", "length_angstrom": 1.089}
{"bond": "C12-H23", "length_angstrom": 1.085}
{"bond": "C12-H24", "length_angstrom": 1.092}
{"bond": "C13-H25", "length_angstrom": 1.078}
{"bond": "C16-H26", "length_angstrom": 1.089}
{"bond": "C16-H27", "length_angstrom": 1.090}
{"bond": "C16-H28", "length_angstrom": 1.088}

{"angle": "C1-C2-C3", "value_degrees": 124.8}
{"angle": "C2-C3-C4", "value_degrees": 124.1}
{"angle": "C2-C3-C15", "value_degrees": 124.4}
{"angle": "C4-C3-C15", "value_degrees": 111.5}
{"angle": "C3-C4-C5", "value_degrees": 123.6}
{"angle": "C3-C4-C13", "value_degrees": 113.0}
{"angle": "C5-C4-C13", "value_degrees": 123.3}
{"angle": "C4-C5-F6", "value_degrees": 110.0}
{"angle": "C4-C5-C7", "value_degrees": 111.6}
{"angle": "C4-C5-C9", "value_degrees": 112.8}
{"angle": "F6-C5-C7", "value_degrees": 107.1}
{"angle": "F6-C5-C9", "value_degrees": 106.8}
{"angle": "C7-C5-C9", "value_degrees": 108.3}
{"angle": "C5-C7-N8", "value_degrees": 177.2}

## C=Cc1c(C(F)(F)F)ccc(N(C)C)c1C(=O)OC

{"bond": "C1=C2", "length_angstrom": 1.335}
{"bond": "C2-C3", "length_angstrom": 1.478}
{"bond": "C3:C4", "length_angstrom": 1.407}
{"bond": "C4-C5", "length_angstrom": 1.502}
{"bond": "C5-F6", "length_angstrom": 1.337}
{"bond": "C5-F7", "length_angstrom": 1.344}
{"bond": "C5-F8", "length_angstrom": 1.338}
{"bond": "C4:C9", "length_angstrom": 1.385}
{"bond": "C9:C10", "length_angstrom": 1.389}
{"bond": "C10:C11", "length_angstrom": 1.392}
{"bond": "C11-N12", "length_angstrom": 1.415}
{"bond": "N12-C13", "length_angstrom": 1.452}
{"bond": "N12-C14", "length_angstrom": 1.464}
{"bond": "C11:C15", "length_angstrom": 1.405}
{"bond": "C15-C16", "length_angstrom": 1.499}
{"bond": "C16=O17", "length_angstrom": 1.206}
{"bond": "C16-O18", "length_angstrom": 1.335}
{"bond": "O18-C19", "length_angstrom": 1.433}
{"bond": "C15:C3", "length_angstrom": 1.397}
{"bond": "C1-H20", "length_angstrom": 1.080}
{"bond": "C1-H21", "length_angstrom": 1.081}
{"bond": "C2-H22", "length_angstrom": 1.082}
{"bond": "C9-H23", "length_angstrom": 1.079}
{"bond": "C10-H24", "length_angstrom": 1.079}
{"bond": "C13-H25", "length_angstrom": 1.088}
{"bond": "C13-H26", "length_angstrom": 1.088}
{"bond": "C13-H27", "length_angstrom": 1.098}
{"bond": "C14-H28", "length_angstrom": 1.089}
{"bond": "C14-H29", "length_angstrom": 1.098}
{"bond": "C14-H30", "length_angstrom": 1.084}
{"bond": "C19-H31", "length_angstrom": 1.087}
{"bond": "C19-H32", "length_angstrom": 1.083}
{"bond": "C19-H33", "length_angstrom": 1.087}

{"angle": "C1-C2-C3", "value_degrees": 124.1}
{"angle": "C2-C3-C4", "value_degrees": 121.1}
{"angle": "C2-C3-C15", "value_degrees": 121.0}
{"angle": "C4-C3-C15", "value_degrees": 117.9}
{"angle": "C3-C4-C5", "value_degrees": 120.3}
{"angle": "C3-C4-C9", "value_degrees": 120.6}
{"angle": "C5-C4-C9", "value_degrees": 119.0}
{"angle": "C4-C5-F6", "value_degrees": 112.0}
{"angle": "C4-C5-F7", "value_degrees": 111.9}
{"angle": "C4-C5-F8", "value_degrees": 112.3}
{"angle": "F6-C5-F7", "value_degrees": 106.6}
{"angle": "F6-C5-F8", "value_degrees": 107.0}
{"angle": "F7-C5-F8", "value_degrees": 106.7}
{"angle": "C4-C9-C10", "value_degrees": 120.6}

## C=Cc1c(C(N)=O)nnnc1C(=O)OC(=O)S(C)(=O)=O

{"bond": "C1=C2", "length_angstrom": 1.336}
{"bond": "C2-C3", "length_angstrom": 1.469}
{"bond": "C3:C4", "length_angstrom": 1.397}
{"bond": "C4-C5", "length_angstrom": 1.512}
{"bond": "C5-N6", "length_angstrom": 1.344}
{"bond": "C5=O7", "length_angstrom": 1.216}
{"bond": "C4:N8", "length_angstrom": 1.335}
{"bond": "N8:N9", "length_angstrom": 1.318}
{"bond": "N9:N10", "length_angstrom": 1.317}
{"bond": "N10:C11", "length_angstrom": 1.334}
{"bond": "C11-C12", "length_angstrom": 1.499}
{"bond": "C12=O13", "length_angstrom": 1.183}
{"bond": "C12-O14", "length_angstrom": 1.400}
{"bond": "O14-C15", "length_angstrom": 1.350}
{"bond": "C15=O16", "length_angstrom": 1.188}
{"bond": "C15-S17", "length_angstrom": 1.831}
{"bond": "S17-C18", "length_angstrom": 1.758}
{"bond": "S17=O19", "length_angstrom": 1.427}
{"bond": "S17=O20", "length_angstrom": 1.429}
{"bond": "C11:C3", "length_angstrom": 1.394}
{"bond": "C1-H21", "length_angstrom": 1.080}
{"bond": "C1-H22", "length_angstrom": 1.082}
{"bond": "C2-H23", "length_angstrom": 1.078}
{"bond": "N6-H24", "length_angstrom": 1.003}
{"bond": "N6-H25", "length_angstrom": 1.004}
{"bond": "C18-H26", "length_angstrom": 1.088}
{"bond": "C18-H27", "length_angstrom": 1.085}
{"bond": "C18-H28", "length_angstrom": 1.085}

{"angle": "C1-C2-C3", "value_degrees": 121.5}
{"angle": "C2-C3-C4", "value_degrees": 125.7}
{"angle": "C2-C3-C11", "value_degrees": 122.0}
{"angle": "C4-C3-C11", "value_degrees": 112.3}
{"angle": "C3-C4-C5", "value_degrees": 122.7}
{"angle": "C3-C4-N8", "value_degrees": 122.0}
{"angle": "C5-C4-N8", "value_degrees": 115.3}
{"angle": "C4-C5-N6", "value_degrees": 113.9}
{"angle": "C4-C5-O7", "value_degrees": 121.2}
{"angle": "N6-C5-O7", "value_degrees": 124.9}
{"angle": "C4-N8-N9", "value_degrees": 121.6}
{"angle": "N8-N9-N10", "value_degrees": 120.3}
{"angle": "N9-N10-C11", "value_degrees": 119.5}
{"angle": "N10-C11-C12", "value_degrees": 113.4}

## C=Cc1c(C)cc(/C=N/O)cc1B(O)O

{"bond": "C1=C2", "length_angstrom": 1.336}
{"bond": "C2-C3", "length_angstrom": 1.481}
{"bond": "C3:C4", "length_angstrom": 1.412}
{"bond": "C4-C5", "length_angstrom": 1.504}
{"bond": "C4:C6", "length_angstrom": 1.385}
{"bond": "C6:C7", "length_angstrom": 1.397}
{"bond": "C7-C8", "length_angstrom": 1.462}
{"bond": "C8=N9", "length_angstrom": 1.277}
{"bond": "N9-O10", "length_angstrom": 1.399}
{"bond": "C7:C11", "length_angstrom": 1.389}
{"bond": "C11:C12", "length_angstrom": 1.403}
{"bond": "C12-B13", "length_angstrom": 1.577}
{"bond": "B13-O14", "length_angstrom": 1.362}
{"bond": "B13-O15", "length_angstrom": 1.365}
{"bond": "C12:C3", "length_angstrom": 1.407}
{"bond": "C1-H16", "length_angstrom": 1.081}
{"bond": "C1-H17", "length_angstrom": 1.082}
{"bond": "C2-H18", "length_angstrom": 1.085}
{"bond": "C5-H19", "length_angstrom": 1.091}
{"bond": "C5-H20", "length_angstrom": 1.088}
{"bond": "C5-H21", "length_angstrom": 1.090}
{"bond": "C6-H22", "length_angstrom": 1.082}
{"bond": "C8-H23", "length_angstrom": 1.087}
{"bond": "O10-H24", "length_angstrom": 0.959}
{"bond": "C11-H25", "length_angstrom": 1.082}
{"bond": "O14-H26", "length_angstrom": 0.960}
{"bond": "O15-H27", "length_angstrom": 0.959}

{"angle": "C1-C2-C3", "value_degrees": 124.6}
{"angle": "C2-C3-C4", "value_degrees": 116.7}
{"angle": "C2-C3-C12", "value_degrees": 122.8}
{"angle": "C4-C3-C12", "value_degrees": 120.5}
{"angle": "C3-C4-C5", "value_degrees": 120.7}
{"angle": "C3-C4-C6", "value_degrees": 119.6}
{"angle": "C5-C4-C6", "value_degrees": 119.7}
{"angle": "C4-C6-C7", "value_degrees": 121.0}
{"angle": "C6-C7-C8", "value_degrees": 122.1}
{"angle": "C6-C7-C11", "value_degrees": 118.9}
{"angle": "C8-C7-C11", "value_degrees": 119.0}
{"angle": "C7-C8-N9", "value_degrees": 121.0}
{"angle": "C8-N9-O10", "value_degrees": 110.3}
{"angle": "C7-C11-C12", "value_degrees": 122.1}

## C=Cc1c(C)cccc1C(=O)N[C@@H]1CCC[C@](Cl)(C(F)F)C1

{"bond": "C1=C2", "length_angstrom": 1.336}
{"bond": "C2-C3", "length_angstrom": 1.481}
{"bond": "C3:C4", "length_angstrom": 1.409}
{"bond": "C4-C5", "length_angstrom": 1.506}
{"bond": "C4:C6", "length_angstrom": 1.394}
{"bond": "C6:C7", "length_angstrom": 1.388}
{"bond": "C7:C8", "length_angstrom": 1.385}
{"bond": "C8:C9", "length_angstrom": 1.391}
{"bond": "C9-C10", "length_angstrom": 1.502}
{"bond": "C10=O11", "length_angstrom": 1.222}
{"bond": "C10-N12", "length_angstrom": 1.357}
{"bond": "N12-C13", "length_angstrom": 1.450}
{"bond": "C13-C14", "length_angstrom": 1.526}
{"bond": "C14-C15", "length_angstrom": 1.524}
{"bond": "C15-C16", "length_angstrom": 1.524}
{"bond": "C16-C17", "length_angstrom": 1.525}
{"bond": "C17-Cl18", "length_angstrom": 1.801}
{"bond": "C17-C19", "length_angstrom": 1.524}
{"bond": "C19-F20", "length_angstrom": 1.362}
{"bond": "C19-F21", "length_angstrom": 1.351}
{"bond": "C17-C22", "length_angstrom": 1.524}
{"bond": "C9:C3", "length_angstrom": 1.407}
{"bond": "C22-C13", "length_angstrom": 1.522}
{"bond": "C1-H23", "length_angstrom": 1.081}
{"bond": "C1-H24", "length_angstrom": 1.081}
{"bond": "C2-H25", "length_angstrom": 1.085}
{"bond": "C5-H26", "length_angstrom": 1.090}
{"bond": "C5-H27", "length_angstrom": 1.088}
{"bond": "C5-H28", "length_angstrom": 1.088}
{"bond": "C6-H29", "length_angstrom": 1.082}
{"bond": "C7-H30", "length_angstrom": 1.081}
{"bond": "C8-H31", "length_angstrom": 1.080}
{"bond": "N12-H32", "length_angstrom": 1.006}
{"bond": "C13-H33", "length_angstrom": 1.091}
{"bond": "C14-H34", "length_angstrom": 1.096}
{"bond": "C14-H35", "length_angstrom": 1.090}
{"bond": "C15-H36", "length_angstrom": 1.090}
{"bond": "C15-H37", "length_angstrom": 1.091}
{"bond": "C16-H38", "length_angstrom": 1.093}
{"bond": "C16-H39", "length_angstrom": 1.091}
{"bond": "C19-H40", "length_angstrom": 1.089}
{"bond": "C22-H41", "length_angstrom": 1.095}
{"bond": "C22-H42", "length_angstrom": 1.089}

{"angle": "C1-C2-C3", "value_degrees": 125.7}
{"angle": "C2-C3-C4", "value_degrees": 121.5}
{"angle": "C2-C3-C9", "value_degrees": 119.5}
{"angle": "C4-C3-C9", "value_degrees": 118.9}
{"angle": "C3-C4-C5", "value_degrees": 122.9}
{"angle": "C3-C4-C6", "value_degrees": 118.9}
{"angle": "C5-C4-C6", "value_degrees": 118.2}
{"angle": "C4-C6-C7", "value_degrees": 121.8}
{"angle": "C6-C7-C8", "value_degrees": 119.5}
{"angle": "C7-C8-C9", "value_degrees": 120.0}
{"angle": "C8-C9-C10", "value_degrees": 115.3}
{"angle": "C8-C9-C3", "value_degrees": 120.9}
{"angle": "C10-C9-C3", "value_degrees": 123.8}
{"angle": "C9-C10-O11", "value_degrees": 121.5}

## C=Cc1c(C=O)ncc2nccnc12

{"bond": "C1=C2", "length_angstrom": 1.337}
{"bond": "C2-C3", "length_angstrom": 1.469}
{"bond": "C3:C4", "length_angstrom": 1.392}
{"bond": "C4-C5", "length_angstrom": 1.493}
{"bond": "C5=O6", "length_angstrom": 1.208}
{"bond": "C4:N7", "length_angstrom": 1.364}
{"bond": "N7:C8", "length_angstrom": 1.305}
{"bond": "C8:C9", "length_angstrom": 1.415}
{"bond": "C9:N10", "length_angstrom": 1.361}
{"bond": "N10:C11", "length_angstrom": 1.309}
{"bond": "C11:C12", "length_angstrom": 1.419}
{"bond": "C12:N13", "length_angstrom": 1.309}
{"bond": "N13:C14", "length_angstrom": 1.363}
{"bond": "C14:C3", "length_angstrom": 1.432}
{"bond": "C14:C9", "length_angstrom": 1.409}
{"bond": "C1-H15", "length_angstrom": 1.078}
{"bond": "C1-H16", "length_angstrom": 1.080}
{"bond": "C2-H17", "length_angstrom": 1.079}
{"bond": "C5-H18", "length_angstrom": 1.102}
{"bond": "C8-H19", "length_angstrom": 1.083}
{"bond": "C11-H20", "length_angstrom": 1.083}
{"bond": "C12-H21", "length_angstrom": 1.083}

{"angle": "C1-C2-C3", "value_degrees": 125.7}
{"angle": "C2-C3-C4", "value_degrees": 121.3}
{"angle": "C2-C3-C14", "value_degrees": 122.8}
{"angle": "C4-C3-C14", "value_degrees": 115.9}
{"angle": "C3-C4-C5", "value_degrees": 124.8}
{"angle": "C3-C4-N7", "value_degrees": 124.8}
{"angle": "C5-C4-N7", "value_degrees": 110.3}
{"angle": "C4-C5-O6", "value_degrees": 126.7}
{"angle": "C4-N7-C8", "value_degrees": 118.9}
{"angle": "N7-C8-C9", "value_degrees": 122.4}
{"angle": "C8-C9-N10", "value_degrees": 118.4}
{"angle": "C8-C9-C14", "value_degrees": 119.0}
{"angle": "N10-C9-C14", "value_degrees": 122.6}
{"angle": "C9-N10-C11", "value_degrees": 115.7}